Heats of reaction, computed (isolated molecules, 298.15 K, ±0.04 eV):

{"reaction": "O=C(O)CC=Cc1cccc(C(F)(F)F)c1 + methylamine (CN) -> CNC(=O)CC=Cc1cccc(C(F)(F)F)c1 + water (O)", "type": "condensation of the acid with methylamine", "reaction_enthalpy_ev": -0.287, "delta_g_ev": -0.258}
{"reaction": "O=C(O)CC=Cc1cccc(C(F)(F)F)c1 + hydrogen bromide (Br) -> O=C(O)CCC(Br)c1cccc(C(F)(F)F)c1", "type": "addition of hydrogen bromide to the C=C bond", "reaction_enthalpy_ev": -0.688, "delta_g_ev": -0.184}
{"reaction": "O=C(O)CC=Cc1cccc(Cl)c1 + water (O) -> O=C(O)CC(O)Cc1cccc(Cl)c1", "type": "addition of water to the C=C bond", "reaction_enthalpy_ev": -0.504, "delta_g_ev": 0.021}
{"reaction": "O=C(O)CC=Cc1cccc(Cl)c1 -> CC=Cc1cccc(Cl)c1 + carbon dioxide (O=C=O)", "type": "loss of carbon dioxide", "reaction_enthalpy_ev": -0.343, "delta_g_ev": -0.817}
{"reaction": "O=C(O)c1cccc(C=CCC2CC2)c1 + hydrogen chloride (Cl) -> O=C(O)c1cccc(CC(Cl)CC2CC2)c1", "type": "addition of hydrogen chloride to the C=C bond", "reaction_enthalpy_ev": -0.611, "delta_g_ev": -0.118}
{"reaction": "O=C(O)c1cccc(C=CCC2CC2)c1 + chlorine (ClCl) -> O=C(O)c1ccc(Cl)c(C=CCC2CC2)c1 + hydrogen chloride (Cl)", "type": "chlorination of the aromatic ring", "reaction_enthalpy_ev": -1.254, "delta_g_ev": -1.216}